## Calculated interaction energies of OC=O and NC=O, H···O (isolated molecules, molecules kept rigid in the shapes that they have in contact, zero with the same shapes far apart, from a machine-learned potential, ±0.1 kcal/mol)

distance (Å): interaction energy (kcal/mol)
1.26: -3.9
1.46: -15.6
1.66: -18.0
1.86: -16.8
2.06: -14.4
2.36: -10.8
2.66: -7.8
3.16: -4.7
3.66: -2.9
4.66: -1.3
5.66: -0.7
7.66: -0.3